Enthalpies of isomers of C5H8N2 (computed, isolated molecules, 298.15 K, ±0.17 kcal/mol)

isomer: relative enthalpy (kcal/mol)
- C/C(C#N)=C/CN: 0.0
- C/C(C#N)=C\CN: 1.9